**Calculated bonds broken and formed (gas phase, 298.15 K, bond dissociation enthalpies in kJ/mol, ±2 kJ/mol)**

CC#CCNC(=O)CF + hydrogen peroxide (OO) → CC#CO + O=C(CF)NCO: ΔH -196.3 kJ/mol
  broken: C-C in CC#CCNC(=O)CF 484.9, O-O in hydrogen peroxide (OO) 209.5
  formed: C-O in CC#CO 504.0, C-O in O=C(CF)NCO 386.7

CCC(Cl)C(=O)O + water (O) → O=C(O)C(Cl)CCO + hydrogen ([H][H]): ΔH 90.4 kJ/mol
  broken: C-H in CCC(Cl)C(=O)O 425.3, O-H in water (O) 496.4
  formed: C-O in O=C(O)C(Cl)CCO 395.9, H-H in hydrogen ([H][H]) 435.4

NCCC(=O)NCN + water (O) → ethanolamine (NCCO) + NCNC=O: ΔH 76.5 kJ/mol
  broken: C-C in NCCC(=O)NCN 378.3, O-H in water (O) 496.4
  formed: C-O in ethanolamine (NCCO) 404.8, C-H in NCNC=O 393.4